Deprotonation enthalpies (calculated, gas phase, 298.15 K, machine-learned potential, ±0.5 kcal/mol)

Nc1ccc(F)o1:

ion formed: atom | deprotonation enthalpy (kcal/mol)
[NH-]c1ccc(F)o1: N | 361.1

NC(=O)C=C=CCS:

NC(=O)C=C=CC[S-]: S | 335.2
[NH-]C(=O)C=C=CCS: N | 351.2

COC(=O)COC(=O)C(N)F:

COC(=O)[CH-]OC(=O)C(N)F: C | 361.0
COC(=O)COC(=O)[C-](N)F: C | 369.5

c1cc(NCC23CCCCC2CCNC3)c2sncc2c1:

c1cc([N-]CC23CCCCC2CCNC3)c2sncc2c1: N | 349.7

c1nc2c(o1)CCNC2:

c1nc2c(o1)CC[N-]C2: N | 383.0

O=C(O)CCc1cccc([N+](=O)[O-])c1:

O=C([O-])CCc1cccc([N+](=O)[O-])c1: O | 335.0
O=C(O)[CH-]Cc1cccc([N+](=O)[O-])c1: C | 355.5

COC1CCC1=O:

COC1C[CH-]C1=O: C | 360.7
CO[C-]1CCC1=O: C | 363.4

O=C1CC(c2ccc([N+](=O)[O-])cc2)C(=O)O1:

O=C1C[C-](c2ccc([N+](=O)[O-])cc2)C(=O)O1: C | 316.9
O=C1[CH-]C(c2ccc([N+](=O)[O-])cc2)C(=O)O1: C | 336.3

N#CC1CC1c1ccccc1:

N#C[C-]1CC1c1ccccc1: C | 368.4

CCN1CCOC(N)C1:

CCN1CCOC([NH-])C1: N | 386.1

NCC(CF)c1ccc(N)cc1:

[NH-]c1ccc(C(CN)CF)cc1: N | 360.3
[NH-]CC(CF)c1ccc(N)cc1: N | 387.3